Electron affinities of radicals, calculated (isolated molecules, 298.15 K, machine-learned potential, ±2 kJ/mol):

radical	anion	electron affinity (kJ/mol)
Cc1ccc(C2NC(=O)[C]2O)cc1	Cc1ccc(C2NC(=O)[C-]2O)cc1	147
[CH2]C(=O)OC(O)C(O)C=O	[CH2-]C(=O)OC(O)C(O)C=O	239
Cc1ccc(C2NC(=O)C2[O])cc1	Cc1ccc(C2NC(=O)C2[O-])cc1	245
CSC1=CC(C2CC2)=N[N]1	CSc1cc(C2CC2)n[n-]1	255